Bonds broken and formed, computed (gas phase, 298.15 K, bond dissociation enthalpies in kcal/mol, machine-learned potential, ±0.5 kcal/mol)

COCNCC(=O)OC + Cl → COC(=O)CNC(Cl)OC + [H][H]; broken C-H in COCNCC(=O)OC 95.6, Cl-H in Cl 103.0; formed C-Cl in COC(=O)CNC(Cl)OC 82.3, H-H in [H][H] 104.1; ΔH 198.6 - 186.4 = 12.2 kcal/mol

O=C(O)CC(F)F + Cl → O=C(O)Cl + CC(F)F; broken C-C in O=C(O)CC(F)F 93.2, Cl-H in Cl 103.0; formed C-Cl in O=C(O)Cl 84.1, C-H in CC(F)F 104.9; ΔH 196.2 - 189.0 = 7.2 kcal/mol